Electron affinities of radicals, computed (gas phase, 298.15 K, from a machine-learned potential, ±0.5 kcal/mol):

radical: anion; electron affinity (kcal/mol)
- [NH]C(=O)c1cccc([N+](=O)[O-])c1[N+](=O)[O-]: [NH-]C(=O)c1cccc([N+](=O)[O-])c1[N+](=O)[O-]; 87.6
- [CH2]C(=O)NC(B(O)O)C(=O)O: [CH2-]C(=O)NC(B(O)O)C(=O)O; 47.8
- CC(=O)[N]C(B(O)O)C(=O)O: CC(=O)[N-]C(B(O)O)C(=O)O; 90.4
- CC(=O)N[C](B(O)O)C(=O)O: CC(=O)N[C-](B(O)O)C(=O)O; 62.2
- CC(=O)NC(B(O)O)C([O])=O: CC(=O)NC(B(O)O)C(=O)[O-]; 106.3